Bond lengths and angles of NC(=O)c1ccccc1CO, computed (gas phase, atoms numbered as in the SMILES, hydrogens last)

| bond | length (Å) |
| --- | --- |
| N1-C2 | 1.358 |
| C2=O3 | 1.223 |
| C2-C4 | 1.494 |
| C4:C5 | 1.396 |
| C5:C6 | 1.389 |
| C6:C7 | 1.389 |
| C7:C8 | 1.390 |
| C8:C9 | 1.393 |
| C9-C10 | 1.510 |
| C10-O11 | 1.411 |
| C9:C4 | 1.404 |

| angle | value (degrees) |
| --- | --- |
| N1-C2-O3 | 121.3 |
| N1-C2-C4 | 115.6 |
| O3-C2-C4 | 123.1 |
| C2-C4-C5 | 119.4 |
| C2-C4-C9 | 120.4 |
| C5-C4-C9 | 120.1 |
| C4-C5-C6 | 120.7 |
| C5-C6-C7 | 119.5 |
| C6-C7-C8 | 119.9 |
| C7-C8-C9 | 121.6 |
| C8-C9-C10 | 119.3 |
| C8-C9-C4 | 118.2 |
| C10-C9-C4 | 122.5 |
| C9-C10-O11 | 112.5 |